Computed enthalpies of homolysis (isolated molecules, 298.15 K, from a machine-learned potential, ±0.5 kcal/mol)

propargylcyclopentane, C#CCC1CCCC1:

bond	radicals formed	enthalpy of homolysis (kcal/mol)
C-H	[C]#CCC1CCCC1 + hydrogen atom, [H]	133.1
C-C	[C]#C + [CH2]C1CCCC1	125.3
C-H	C#CCC1[CH]CCC1 + hydrogen atom, [H]	96.6
C-H	C#CCC1C[CH]CC1 + hydrogen atom, [H]	96.2
C-H	C#CC[C]1CCCC1 + hydrogen atom, [H]	95.9
C-H	C#C[CH]C1CCCC1 + hydrogen atom, [H]	88.8
C-C	C#C[CH2] + [CH]1CCCC1	75.5

cyclopropylcyclopentane, C1CCC(C2CC2)C1:

bond	radicals formed	enthalpy of homolysis (kcal/mol)
C-H	[CH]1CC1C1CCCC1 + hydrogen atom, [H]	108.6
C-H	C1CCC([C]2CC2)C1 + hydrogen atom, [H]	106.0
C-H	[CH]1CCC(C2CC2)C1 + hydrogen atom, [H]	96.2
C-H	[CH]1CCCC1C1CC1 + hydrogen atom, [H]	96.1
C-C	[CH]1CCCC1 + [CH]1CC1	94.7
C-H	C1CC[C](C2CC2)C1 + hydrogen atom, [H]	92.9

cyclobutylcyclopentane, C1CCC(C2CCC2)C1:

bond	radicals formed	enthalpy of homolysis (kcal/mol)
C-H	[CH]1CCC1C1CCCC1 + hydrogen atom, [H]	100.3
C-H	[CH]1CC(C2CCCC2)C1 + hydrogen atom, [H]	99.9
C-H	C1C[C](C2CCCC2)C1 + hydrogen atom, [H]	98.4
C-H	[CH]1CCCC1C1CCC1 + hydrogen atom, [H]	96.5
C-H	[CH]1CCC(C2CCC2)C1 + hydrogen atom, [H]	95.9
C-H	C1CC[C](C2CCC2)C1 + hydrogen atom, [H]	94.3
C-C	[CH]1CCCC1 + [CH]1CCC1	86.8

C=C(C)C1CCC(C(C)C)C1:

bond	radicals formed	enthalpy of homolysis (kcal/mol)
C-H	[CH]=C(C)C1CCC(C(C)C)C1 + hydrogen atom, [H]	111.7
C-H	[CH2]C(C)C1CCC(C(=C)C)C1 + hydrogen atom, [H]	101.8
C-C	C=[C]C1CCC(C(C)C)C1 + methyl radical, [CH3]	98.8
C-H	C=C(C)C1CCC([C](C)C)C1 + hydrogen atom, [H]	97.4
C-H	C=C(C)C1[CH]C(C(C)C)CC1 + hydrogen atom, [H]	96.7
C-H	C=C(C)C1C[CH]C(C(C)C)C1 + hydrogen atom, [H]	96.5
C-H	C=C(C)C1[CH]CC(C(C)C)C1 + hydrogen atom, [H]	96.3
C-H	C=C(C)C1CC[C](C(C)C)C1 + hydrogen atom, [H]	95.4
C-C	C=[C]C + CC(C)C1C[CH]CC1	94.6
C-H	[CH2]C(=C)C1CCC(C(C)C)C1 + hydrogen atom, [H]	88.6
C-C	C=C(C)C1CCC([CH]C)C1 + methyl radical, [CH3]	88.5
C-C	C=C(C)C1C[CH]CC1 + isopropyl radical, C[CH]C	84.7
C-H	C=C(C)[C]1CCC(C(C)C)C1 + hydrogen atom, [H]	81.6

C=C(C)C1CCC(C2CC2)C1:

bond	radicals formed	enthalpy of homolysis (kcal/mol)
C-H	[CH]=C(C)C1CCC(C2CC2)C1 + hydrogen atom, [H]	111.8
C-H	C=C(C)C1CCC(C2[CH]C2)C1 + hydrogen atom, [H]	108.7
C-H	C=C(C)C1CCC([C]2CC2)C1 + hydrogen atom, [H]	106.3
C-C	C=[C]C1CCC(C2CC2)C1 + methyl radical, [CH3]	98.8
C-H	C=C(C)C1[CH]C(C2CC2)CC1 + hydrogen atom, [H]	97.2
C-H	C=C(C)C1C[CH]C(C2CC2)C1 + hydrogen atom, [H]	97.1
C-H	C=C(C)C1[CH]CC(C2CC2)C1 + hydrogen atom, [H]	96.3
C-C	C=C(C)C1C[CH]CC1 + [CH]1CC1	95.6
C-C	C=[C]C + [CH]1CCC(C2CC2)C1	94.9
C-H	C=C(C)C1CC[C](C2CC2)C1 + hydrogen atom, [H]	93.1
C-H	[CH2]C(=C)C1CCC(C2CC2)C1 + hydrogen atom, [H]	89.4
C-H	C=C(C)[C]1CCC(C2CC2)C1 + hydrogen atom, [H]	81.6

C=C(C)C1CCC(CC)C1:

bond	radicals formed	enthalpy of homolysis (kcal/mol)
C-H	[CH]=C(C)C1CCC(CC)C1 + hydrogen atom, [H]	111.7
C-H	[CH2]CC1CCC(C(=C)C)C1 + hydrogen atom, [H]	101.3
C-H	C=C(C)C1CCC([CH]C)C1 + hydrogen atom, [H]	98.9
C-C	C=[C]C1CCC(CC)C1 + methyl radical, [CH3]	98.7
C-H	C=C(C)C1[CH]C(CC)CC1 + hydrogen atom, [H]	96.7
C-H	C=C(C)C1C[CH]C(CC)C1 + hydrogen atom, [H]	96.4
C-H	C=C(C)C1[CH]CC(CC)C1 + hydrogen atom, [H]	96.3
C-H	C=C(C)C1CC[C](CC)C1 + hydrogen atom, [H]	95.1
C-C	C=[C]C + CCC1C[CH]CC1	94.5
C-C	[CH2]C1CCC(C(=C)C)C1 + methyl radical, [CH3]	89.4
C-H	[CH2]C(=C)C1CCC(CC)C1 + hydrogen atom, [H]	88.7
C-C	C=C(C)C1C[CH]CC1 + ethyl radical, [CH2]C	85.6
C-H	C=C(C)[C]1CCC(CC)C1 + hydrogen atom, [H]	81.6

C=C(C)C1CCC(Cl)C1:

bond	radicals formed	enthalpy of homolysis (kcal/mol)
C-H	[CH]=C(C)C1CCC(Cl)C1 + hydrogen atom, [H]	111.3
C-C	C=[C]C1CCC(Cl)C1 + methyl radical, [CH3]	98.7
C-H	C=C(C)C1[CH]CC(Cl)C1 + hydrogen atom, [H]	96.9
C-H	C=C(C)C1C[CH]C(Cl)C1 + hydrogen atom, [H]	95.4
C-H	C=C(C)C1[CH]C(Cl)CC1 + hydrogen atom, [H]	95.2
C-H	C=C(C)C1CC[C](Cl)C1 + hydrogen atom, [H]	94.8
C-C	C=[C]C + ClC1C[CH]CC1	94.7
C-H	[CH2]C(=C)C1CCC(Cl)C1 + hydrogen atom, [H]	88.5
C-Cl	C=C(C)C1C[CH]CC1 + chlorine atom, [Cl]	83.4
C-H	C=C(C)[C]1CCC(Cl)C1 + hydrogen atom, [H]	81.9

C=C(C)C1CCC(c2ccc(Cl)cc2)C1:

bond	radicals formed	enthalpy of homolysis (kcal/mol)
C-H	C=C(C)C1CCC(c2c[c]c(Cl)cc2)C1 + hydrogen atom, [H]	114.2
C-H	C=C(C)C1CCC(c2[c]cc(Cl)cc2)C1 + hydrogen atom, [H]	112.2
C-H	[CH]=C(C)C1CCC(c2ccc(Cl)cc2)C1 + hydrogen atom, [H]	111.7
C-C	C=C(C)C1C[CH]CC1 + Clc1cc[c]cc1	100.4
C-C	C=[C]C1CCC(c2ccc(Cl)cc2)C1 + methyl radical, [CH3]	98.8
C-Cl	C=C(C)C1CCC(c2cc[c]cc2)C1 + chlorine atom, [Cl]	97.2
C-H	C=C(C)C1[CH]CC(c2ccc(Cl)cc2)C1 + hydrogen atom, [H]	96.3
C-H	C=C(C)C1[CH]C(c2ccc(Cl)cc2)CC1 + hydrogen atom, [H]	96.2
C-H	C=C(C)C1C[CH]C(c2ccc(Cl)cc2)C1 + hydrogen atom, [H]	96.0
C-C	C=[C]C + Clc1ccc(C2C[CH]CC2)cc1	94.5
C-H	[CH2]C(=C)C1CCC(c2ccc(Cl)cc2)C1 + hydrogen atom, [H]	88.7
C-H	C=C(C)C1CC[C](c2ccc(Cl)cc2)C1 + hydrogen atom, [H]	82.6
C-H	C=C(C)[C]1CCC(c2ccc(Cl)cc2)C1 + hydrogen atom, [H]	82.4